**Electron affinities of radicals, computed (gas phase, 298.15 K, machine-learned potential, ±0.019 eV)**

| radical | anion | electron affinity (eV) |
| --- | --- | --- |
| CCC[N]COC | CCC[N-]COC | 1.265 |